Calculated conformers of CC(=O)N[C@]1(C(F)F)CC[C@@H]2CNCC[C@H]2O1 (isolated molecules, atoms numbered as in the SMILES, hydrogens last, from a machine-learned potential, ±0.1 kcal/mol)

conformer	shape	ΔE (kcal/mol)
1	C1-C2-N4-C5 -168°; C2-N4-C5-C6 103°; N4-C5-C6-F7 49°; N4 on C5 axial; C6 on C5 equatorial; C12 on C11 equatorial; C15 on C16 equatorial; C10 on C11 equatorial; O17 on C16 equatorial	0.00
2	C1-C2-N4-C5 -174°; C2-N4-C5-C6 106°; N4-C5-C6-F7 49°; N4 on C5 axial; C6 on C5 equatorial; C12 on C11 equatorial; C15 on C16 equatorial; C10 on C11 equatorial; O17 on C16 equatorial	0.07
3	C1-C2-N4-C5 178°; C2-N4-C5-C6 -54°; N4-C5-C6-F7 -57°; N4 on C5 axial; C6 on C5 equatorial; C12 on C11 equatorial; C15 on C16 equatorial; C10 on C11 equatorial; O17 on C16 equatorial	0.49
4	C1-C2-N4-C5 -177°; C2-N4-C5-C6 99°; N4-C5-C6-F7 -62°; N4 on C5 axial; C6 on C5 equatorial; C12 on C11 equatorial; C15 on C16 equatorial; C10 on C11 equatorial; O17 on C16 equatorial	1.91
5	C1-C2-N4-C5 -13°; C2-N4-C5-C6 -70°; N4-C5-C6-F7 -60°; N4 on C5 axial; C6 on C5 equatorial; C12 on C11 equatorial; C15 on C16 equatorial; C10 on C11 equatorial; O17 on C16 equatorial	2.22